Bonds broken and formed (calculated, gas phase, 298.15 K, bond dissociation enthalpies in kJ/mol, ±2 kJ/mol)

NCC1CCCC1O + C -> CN + CC1CCCC1O
Broken: N-C in NCC1CCCC1O 367.7, C-H in C 438.0
Formed: N-C in CN 352.4, C-H in CC1CCCC1O 422.4
ΔH = 805.7 - 774.8 = 30.9 kJ/mol

O=C(O)C1CCCC1C(=O)O + O -> OO + O=CC1CCCC1C(=O)O
Broken: O-C in O=C(O)C1CCCC1C(=O)O 457.5, O-H in O 496.4
Formed: O-O in OO 209.5, C-H in O=CC1CCCC1C(=O)O 373.9
ΔH = 953.9 - 583.4 = 370.5 kJ/mol